## Conformers, calculated (isolated molecules, atoms numbered as in the SMILES, hydrogens last, from a machine-learned potential, ±0.1 kcal/mol)

### CC[C@@]12SCSC[C@H]1CCC[C@@]2(N)C(=O)N[C@@H]1CCNC1

conformer: shape | ΔE (kcal/mol)
- 1: C1-C2-C3-S4 -177°; C11-C12-N13-H38 28°; C11-C12-C14-O15 41°; C12-C14-N16-C17 -174°; C14-N16-C17-C18 -155°; C2 on C3 axial; C12 on C3 equatorial; C9 on C8 equatorial; C2 on C3 axial; S4 on C3 equatorial; C7 on C8 equatorial; N13 on C12 axial; C14 on C12 equatorial | 0.00
- 2: C1-C2-C3-S4 -71°; C11-C12-N13-H38 168°; C11-C12-C14-O15 7°; C12-C14-N16-C17 -176°; C14-N16-C17-C18 -81° | 1.42
- 3: C1-C2-C3-S4 19°; C11-C12-N13-H38 -149°; C11-C12-C14-O15 52°; C12-C14-N16-C17 177°; C14-N16-C17-C18 56°; hydrogen bond N16-H···N13 2.07 Å | 1.76
- 4: C1-C2-C3-S4 59°; C11-C12-N13-H38 179°; C11-C12-C14-O15 8°; C12-C14-N16-C17 174°; C14-N16-C17-C18 55° | 2.51
- 5: C1-C2-C3-S4 178°; C11-C12-N13-H38 -173°; C11-C12-C14-O15 29°; C12-C14-N16-C17 -171°; C14-N16-C17-C18 -170° | 3.00

### CC[C@@H]1[C@H](B(O)O)CS[C@H]1C(=O)O

- 1: C1-C2-C3-C4 -170°; C3-C4-B5-O6 43°; C4-B5-O6-H21 178°; C4-B5-O7-H22 2°; S9-C10-C11-O12 103° | 0.00
- 2: C1-C2-C3-C4 -178°; C3-C4-B5-O6 -80°; C4-B5-O6-H21 -1°; C4-B5-O7-H22 1°; S9-C10-C11-O12 93° | 0.55
- 3: C1-C2-C3-C4 -67°; C3-C4-B5-O6 98°; C4-B5-O6-H21 2°; C4-B5-O7-H22 -1°; S9-C10-C11-O12 -109° | 1.78

### CC[C@@H]1[C@@H](C#N)[C@H]1/N=C\c1ccncc1

- 1: C1-C2-C3-C4 -83°; C4-C7-N8-C9 -161°; N8-C9-C10-C11 -43° | 0.00
- 2: C1-C2-C3-C4 157°; C4-C7-N8-C9 -149°; N8-C9-C10-C11 134° | 0.07
- 3: C1-C2-C3-C4 155°; C4-C7-N8-C9 -73°; N8-C9-C10-C11 122° | 1.99

### CC[C@@H]1[C@@H](C#N)NCC[C@H]1C(=O)c1cccnc1N

- 1: C1-C2-C3-C4 67°; C9-C10-C11-O12 86°; C10-C11-C13-C14 2°; N17-C18-N19-H36 1°; C2 on C3 equatorial; C5 on C4 equatorial; C11 on C10 equatorial; hydrogen bond N19-H···O12 1.90 Å | 0.00
- 2: C1-C2-C3-C4 -100°; C9-C10-C11-O12 96°; C10-C11-C13-C14 -4°; N17-C18-N19-H36 -179°; C2 on C3 equatorial; C5 on C4 equatorial; C11 on C10 equatorial; hydrogen bond N19-H···O12 1.90 Å | 0.25
- 3: C1-C2-C3-C4 -175°; C9-C10-C11-O12 80°; C10-C11-C13-C14 6°; N17-C18-N19-H36 174°; C2 on C3 equatorial; C5 on C4 equatorial; C11 on C10 equatorial; hydrogen bond N19-H···O12 1.90 Å | 0.33
- 4: C1-C2-C3-C4 -153°; C9-C10-C11-O12 57°; C10-C11-C13-C14 1°; N17-C18-N19-H36 180°; C2 on C3 equatorial; C5 on C4 equatorial; C11 on C10 equatorial; hydrogen bond N19-H···O12 1.88 Å | 1.14
- 5: C1-C2-C3-C4 62°; C9-C10-C11-O12 58°; C10-C11-C13-C14 -140°; N17-C18-N19-H36 -14°; C2 on C3 equatorial; C5 on C4 equatorial; C11 on C10 equatorial | 5.42